A distorted molecule: calculated positions (Å), relaxed positions (Å), forces (kcal/mol/Å, ±0.2) and work on the way back, half of force times distance (kcal/mol); atoms in the order of the SMILES, hydrogens last

# COC(=O)[C@H](C=O)/C=C\CCO

atom  x (Å)   y (Å)   z (Å)   x0 (Å)  y0 (Å)  z0 (Å)  Fx (kcal/mol/Å)  Fy (kcal/mol/Å)  Fz (kcal/mol/Å)  work (kcal/mol)
C1    2.887   2.633   -1.454  2.914   2.574   -1.298  34.5             -41.4            155.6            13.8
O2    1.801   1.954   -0.568  1.778   2.008   -0.626  36.8             395.2            9.9              10.0
C3    1.665   0.850   -0.600  1.754   0.666   -0.609  -2.4             -458.3           -35.0            42.2
O4    2.384   -0.007  -1.222  2.594   -0.028  -1.114  -30.1            52.6             21.8             -2.5
C5    0.434   0.179   0.213   0.546   0.169   0.161   14.9             90.3             -27.7            1.1
C6    0.656   0.569   1.640   0.701   0.568   1.628   -23.2            -10.7            167.2            -1.5
O7    0.261   -0.106  2.782   0.371   -0.139  2.545   52.6             79.9             -160.1           20.5
C8    0.399   -1.231  0.007   0.333   -1.300  -0.009  -93.0            -205.8           -32.5            10.4
C9    -0.845  -2.061  -0.364  -0.815  -1.884  -0.358  72.8             634.1            51.7             57.4
C10   -2.203  -1.257  -0.686  -2.126  -1.210  -0.620  29.4             -27.8            -11.9            0.1
C11   -2.999  -1.193  0.600   -2.986  -1.153  0.640   -15.6            110.4            12.2             2.4
O12   -2.389  -0.235  1.741   -2.423  -0.315  1.628   -116.2           8.3              -88.0            6.6
H13   2.745   2.092   -2.285  2.911   2.285   -2.344  -6.2             -14.4            -87.8            0.7
H14   3.821   2.212   -0.902  3.835   2.232   -0.833  -28.8            21.0             -32.1            -1.1
H15   2.748   3.639   -1.128  2.805   3.648   -1.195  -4.9             16.7             -27.2            0.8
H16   -0.372  0.869   -0.327  -0.313  0.753   -0.182  17.7             -42.2            38.3             5.7
H17   1.266   1.612   1.856   1.122   1.570   1.801   -36.1            -58.7            -14.1            4.2
H18   1.243   -2.073  0.218   1.201   -1.916  0.182   -33.6            70.8             -6.1             6.4
H19   -0.880  -2.872  -0.439  -0.820  -2.967  -0.414  -5.2             -492.3           -41.0            22.7
H20   -2.099  -0.245  -1.031  -1.989  -0.190  -0.982  19.8             12.6             -1.6             1.4
H21   -2.719  -1.717  -1.607  -2.669  -1.758  -1.392  6.5              1.7              41.6             4.6
H22   -3.939  -0.584  0.524   -3.960  -0.728  0.402   10.6             -35.5            -6.8             2.9
H23   -3.016  -2.150  0.964   -3.147  -2.163  1.030   -20.1            -47.6            34.1             2.8
H24   -1.667  -0.722  1.867   -1.616  -0.721  1.959   119.8            -58.9            39.5             4.8

Sum of the work: 216.4 kcal/mol. Energy above the relaxed shape: 205.2 kcal/mol